**Computed enthalpies of isomers (isolated molecules, 298.15 K)**

C6H9BrO3 (±0.8 kJ/mol):

isomer,relative enthalpy (kJ/mol)
COC(=O)[C@@H]1C[C@H](Br)CO1,1.1
COC(=O)[C@@H]1C[C@@H](Br)CO1,0.0

C13H10N2O2S (±3 kJ/mol):

isomer,relative enthalpy (kJ/mol)
C#Cc1cc(/C=N/O[C@@H](O)c2ccccc2)ns1,280.1
O=C(c1ncc(S)cn1)c1cccc2c1CCO2,0.0

C5H6BrF3O2 (±2 kJ/mol):

isomer,relative enthalpy (kJ/mol)
O=C[C@@H](Br)CCOC(F)(F)F,62.3
O=CCC[C@@H](Br)OC(F)(F)F,61.7
O=CC[C@@H](CBr)OC(F)(F)F,60.8
CC(=O)[C@@H](Br)COC(F)(F)F,45.1
O=C(CBr)C[C@@H](O)C(F)(F)F,45.1
CC(=O)O[C@@H](CBr)C(F)(F)F,0.0

C5H10N2O5S (±1 kJ/mol):

isomer,relative enthalpy (kJ/mol)
NS(=O)(=O)[C@@]1(C(=O)O)C[C@@H](O)CN1,2.0
NS(=O)(=O)[C@@]1(C(=O)O)C[C@H](O)CN1,0.0